Calculated enthalpies of homolysis of C[Si](C)(C)N(CC(=O)O)C(=O)O (isolated molecules, 298.15 K, machine-learned potential, ±2 kJ/mol):

| bond | radicals formed | enthalpy of homolysis (kJ/mol) |
| --- | --- | --- |
| C-Si | [CH3] + C[Si](C)N(CC(=O)O)C(=O)O | 393.4 |
| N-Si | C[Si](C)C + O=C(O)C[N]C(=O)O | 483.7 |
| C-N | C[Si](C)(C)[N]C(=O)O + [CH2]C(=O)O | 375.6 |
| C-C | [CH2]N(C(=O)O)[Si](C)(C)C + O=[C]O | 363.0 |
| C-O | C[Si](C)(C)N(C[C]=O)C(=O)O + [OH] | 458.6 |
| C-N | C[Si](C)(C)[N]CC(=O)O + O=[C]O | 438.5 |
| C-O | C[Si](C)(C)N([C]=O)CC(=O)O + [OH] | 456.4 |
| C-H | [CH2][Si](C)(C)N(CC(=O)O)C(=O)O + [H] | 425.4 |
| C-H | C[Si](C)(C)N([CH]C(=O)O)C(=O)O + [H] | 372.1 |
| O-H | C[Si](C)(C)N(CC([O])=O)C(=O)O + [H] | 461.7 |
| O-H | C[Si](C)(C)N(CC(=O)O)C([O])=O + [H] | 455.8 |